**Enthalpies of homolysis, calculated (gas phase, 298.15 K, ±3 kJ/mol)**

**NCc1cccc(N)c1Cl**

bond	radicals formed	enthalpy of homolysis (kJ/mol)
C-H	NCc1[c]ccc(N)c1Cl + hydrogen atom, [H]	475
C-H	NCc1cc[c]c(N)c1Cl + hydrogen atom, [H]	475
C-H	NCc1c[c]cc(N)c1Cl + hydrogen atom, [H]	472
C-N	NCc1ccc[c]c1Cl + amino radical, [NH2]	446
N-H	[NH]Cc1cccc(N)c1Cl + hydrogen atom, [H]	420
C-Cl	NCc1[c]c(N)ccc1 + chlorine atom, [Cl]	415
C-C	[CH2]N + Nc1ccc[c]c1Cl	407
N-H	[NH]c1cccc(CN)c1Cl + hydrogen atom, [H]	384
C-H	N[CH]c1cccc(N)c1Cl + hydrogen atom, [H]	338
C-N	amino radical, [NH2] + [CH2]c1cccc(N)c1Cl	309

**O=C(CCc1ccccc1)c1cccc(O)c1**

bond	radicals formed	enthalpy of homolysis (kJ/mol)
C-H	O=C(CCc1ccccc1)c1cc[c]c(O)c1 + hydrogen atom, [H]	478
C-H	O=C(CCc1cc[c]cc1)c1cccc(O)c1 + hydrogen atom, [H]	472
C-H	O=C(CCc1ccccc1)c1c[c]cc(O)c1 + hydrogen atom, [H]	472
C-H	O=C(CCc1ccccc1)c1[c]ccc(O)c1 + hydrogen atom, [H]	472
C-H	O=C(CCc1[c]cccc1)c1cccc(O)c1 + hydrogen atom, [H]	471
C-H	O=C(CCc1c[c]ccc1)c1cccc(O)c1 + hydrogen atom, [H]	471
C-H	O=C(CCc1ccccc1)c1[c]c(O)ccc1 + hydrogen atom, [H]	469
C-O	O=C(CCc1ccccc1)c1c[c]ccc1 + hydroxyl radical, [OH]	468
C-C	[CH2]CC(=O)c1cccc(O)c1 + phenyl radical, [c]1ccccc1	431
C-C	O=[C]CCc1ccccc1 + Oc1c[c]ccc1	412
C-H	O=C([CH]Cc1ccccc1)c1cccc(O)c1 + hydrogen atom, [H]	384
O-H	[O]c1cccc(C(=O)CCc2ccccc2)c1 + hydrogen atom, [H]	372
C-H	O=C(C[CH]c1ccccc1)c1cccc(O)c1 + hydrogen atom, [H]	369
C-C	O=[C]c1cccc(O)c1 + [CH2]Cc1ccccc1	358
C-C	[CH2]C(=O)c1cccc(O)c1 + benzyl radical, [CH2]c1ccccc1	303

**CC(C)(C)c1cc2cccc(C(N)=O)c2[nH]1**

bond	radicals formed	enthalpy of homolysis (kJ/mol)
C-H	CC(C)(C)c1[c]c2cccc(C(N)=O)c2[nH]1 + hydrogen atom, [H]	500
C-H	CC(C)(C)c1cc2c[c]cc(C(N)=O)c2[nH]1 + hydrogen atom, [H]	473
C-H	CC(C)(C)c1cc2[c]ccc(C(N)=O)c2[nH]1 + hydrogen atom, [H]	472
C-H	CC(C)(C)c1cc2cc[c]c(C(N)=O)c2[nH]1 + hydrogen atom, [H]	465
N-H	CC(C)(C)c1cc2cccc(C([NH])=O)c2[nH]1 + hydrogen atom, [H]	463
C-C	tert-butyl radical, C[C](C)C + NC(=O)c1cccc2c[c][nH]c12	453
C-C	CC(C)(C)c1cc2ccc[c]c2[nH]1 + N[C]=O	449
C-H	[CH2]C(C)(C)c1cc2cccc(C(N)=O)c2[nH]1 + hydrogen atom, [H]	429
C-N	CC(C)(C)c1cc2cccc([C]=O)c2[nH]1 + amino radical, [NH2]	415
N-H	CC(C)(C)C1=Cc2cccc(C(N)=O)c2[N]1 + hydrogen atom, [H]	383
C-C	methyl radical, [CH3] + C[C](C)c1cc2cccc(C(N)=O)c2[nH]1	309